**Isomers of C4H5FO4S (calculated, isolated molecules, 298.15 K, ±0.02 eV)**

isomer,relative enthalpy (eV)
CS(=O)(=O)C(=O)CC(=O)F,0.000
CS(=O)(=O)C(=O)C(=O)CF,1.133